**Bond strengths (computed, gas phase, 298.15 K, some bonds left out, ±2 kJ/mol)**

**Cc1cn[nH]c1C(F)F**

| bond | radicals formed | bond dissociation enthalpy (kJ/mol) |
| --- | --- | --- |
| C-C | Cc1[c][nH]nc1 + F[CH]F | 467.8 |
| C-C | [CH3] (methyl radical) + FC(F)c1[c]cn[nH]1 | 464.0 |
| C-F | Cc1cn[nH]c1[CH]F + [F] (fluorine atom) | 447.2 |
| N-H | CC1=C(C(F)F)[N]N=C1 + [H] (hydrogen atom) | 434.3 |
| C-H | Cc1cn[nH]c1[C](F)F + [H] (hydrogen atom) | 397.7 |
| C-H | [CH2]c1cn[nH]c1C(F)F + [H] (hydrogen atom) | 381.1 |

**Cc1cn[nH]n1**

| bond | radicals formed | bond dissociation enthalpy (kJ/mol) |
| --- | --- | --- |
| C-H | Cc1[c]n[nH]n1 + [H] (hydrogen atom) | 499.5 |
| C-C | [CH3] (methyl radical) + [c]1cn[nH]n1 | 467.5 |
| C-H | [CH2]c1cn[nH]n1 + [H] (hydrogen atom) | 386.7 |

**Cc1cnc(C#N)o1**

| bond | radicals formed | bond dissociation enthalpy (kJ/mol) |
| --- | --- | --- |
| C-C | Cc1cn[c]o1 + [C]#N | 560.0 |
| C-H | Cc1[c]nc(C#N)o1 + [H] (hydrogen atom) | 501.4 |
| C-C | [CH3] (methyl radical) + N#Cc1nc[c]o1 | 486.6 |
| C-H | [CH2]c1cnc(C#N)o1 + [H] (hydrogen atom) | 369.7 |

**Cc1cnc(C(C)(C)C)c(Nc2c[nH]cn2)c1**

| bond | radicals formed | bond dissociation enthalpy (kJ/mol) |
| --- | --- | --- |
| C-H | Cc1cnc(C(C)(C)C)c(Nc2c[nH][c]n2)c1 + [H] (hydrogen atom) | 491.2 |
| C-H | Cc1cnc(C(C)(C)C)c(Nc2[c][nH]cn2)c1 + [H] (hydrogen atom) | 465.3 |
| C-H | Cc1[c]c(Nc2c[nH]cn2)c(C(C)(C)C)nc1 + [H] (hydrogen atom) | 459.3 |
| C-H | Cc1[c]nc(C(C)(C)C)c(Nc2c[nH]cn2)c1 + [H] (hydrogen atom) | 445.9 |
| C-C | [CH3] (methyl radical) + CC(C)(C)c1nc[c]cc1Nc1c[nH]cn1 | 433.3 |
| C-H | [CH2]C(C)(C)c1ncc(C)cc1Nc1c[nH]cn1 + [H] (hydrogen atom) | 412.8 |
| C-N | Cc1cnc(C(C)(C)C)c([NH])c1 + [c]1c[nH]cn1 | 385.3 |
| C-H | [CH2]c1cnc(C(C)(C)C)c(Nc2c[nH]cn2)c1 + [H] (hydrogen atom) | 376.1 |
| C-C | Cc1cn[c]c(Nc2c[nH]cn2)c1 + C[C](C)C (tert-butyl radical) | 371.7 |
| N-H | Cc1cnc(C(C)(C)C)c(NC2=C[N]C=N2)c1 + [H] (hydrogen atom) | 341.4 |
| C-N | Cc1c[c]c(C(C)(C)C)nc1 + [NH]c1c[nH]cn1 | 336.2 |
| N-H | Cc1cnc(C(C)(C)C)c([N]c2c[nH]cn2)c1 + [H] (hydrogen atom) | 336.0 |
| C-C | C[C](C)c1ncc(C)cc1Nc1c[nH]cn1 + [CH3] (methyl radical) | 314.2 |

**Cc1cnc(C(C)C)o1**

| bond | radicals formed | bond dissociation enthalpy (kJ/mol) |
| --- | --- | --- |
| C-H | Cc1[c]nc(C(C)C)o1 + [H] (hydrogen atom) | 497.5 |
| C-C | [CH3] (methyl radical) + CC(C)c1nc[c]o1 | 477.8 |
| C-C | Cc1cn[c]o1 + C[CH]C (isopropyl radical) | 462.1 |
| C-H | [CH2]C(C)c1ncc(C)o1 + [H] (hydrogen atom) | 429.4 |
| C-H | [CH2]c1cnc(C(C)C)o1 + [H] (hydrogen atom) | 366.7 |
| C-H | C[C](C)c1ncc(C)o1 + [H] (hydrogen atom) | 351.2 |
| C-C | C[CH]c1ncc(C)o1 + [CH3] (methyl radical) | 316.7 |

**Cc1cnc(C(F)F)[nH]1**

| bond | radicals formed | bond dissociation enthalpy (kJ/mol) |
| --- | --- | --- |
| C-H | Cc1[c]nc(C(F)F)[nH]1 + [H] (hydrogen atom) | 494.6 |
| C-C | [CH3] (methyl radical) + FC(F)c1nc[c][nH]1 | 470.7 |
| C-C | Cc1cn[c][nH]1 + F[CH]F | 463.8 |
| C-F | Cc1cnc([CH]F)[nH]1 + [F] (fluorine atom) | 451.9 |
| C-H | Cc1cnc([C](F)F)[nH]1 + [H] (hydrogen atom) | 407.3 |
| C-H | [CH2]c1cnc(C(F)F)[nH]1 + [H] (hydrogen atom) | 372.0 |

**Cc1cnc(C(N)=O)c2cc(C(C)(C)C)nnc12**

| bond | radicals formed | bond dissociation enthalpy (kJ/mol) |
| --- | --- | --- |
| N-H | Cc1cnc(C([NH])=O)c2cc(C(C)(C)C)nnc12 + [H] (hydrogen atom) | 486.0 |
| C-H | Cc1cnc(C(N)=O)c2[c]c(C(C)(C)C)nnc12 + [H] (hydrogen atom) | 464.0 |
| C-H | Cc1[c]nc(C(N)=O)c2cc(C(C)(C)C)nnc12 + [H] (hydrogen atom) | 458.8 |
| C-C | [CH3] (methyl radical) + CC(C)(C)c1cc2c(C(N)=O)nc[c]c2nn1 | 452.7 |
| C-N | Cc1cnc([C]=O)c2cc(C(C)(C)C)nnc12 + [NH2] (amino radical) | 437.2 |
| C-H | [CH2]C(C)(C)c1cc2c(C(N)=O)ncc(C)c2nn1 + [H] (hydrogen atom) | 430.5 |
| C-C | Cc1cnc(C(N)=O)c2c[c]nnc12 + C[C](C)C (tert-butyl radical) | 420.1 |
| C-C | Cc1cn[c]c2cc(C(C)(C)C)nnc12 + N[C]=O | 409.3 |
| C-H | [CH2]c1cnc(C(N)=O)c2cc(C(C)(C)C)nnc12 + [H] (hydrogen atom) | 365.8 |
| C-C | C[C](C)c1cc2c(C(N)=O)ncc(C)c2nn1 + [CH3] (methyl radical) | 315.5 |

**Cc1cnc(C(N)=O)o1**

| bond | radicals formed | bond dissociation enthalpy (kJ/mol) |
| --- | --- | --- |
| C-H | Cc1[c]nc(C(N)=O)o1 + [H] (hydrogen atom) | 499.5 |
| C-C | [CH3] (methyl radical) + NC(=O)c1nc[c]o1 | 484.0 |
| N-H | Cc1cnc(C([NH])=O)o1 + [H] (hydrogen atom) | 483.3 |
| C-C | Cc1cn[c]o1 + N[C]=O | 450.3 |
| C-N | Cc1cnc([C]=O)o1 + [NH2] (amino radical) | 432.4 |
| C-H | [CH2]c1cnc(C(N)=O)o1 + [H] (hydrogen atom) | 369.8 |